Distorted molecules, computed positions (Å) and forces (eV/Å, ±0.009). Atoms in the order of the SMILES, hydrogens last

O=C=NCC(=O)O

Energy above the relaxed shape: 0.627 eV

Positions:
O1 1.232 -2.336 1.787
C2 0.492 -1.436 1.556
N3 -0.270 -0.514 1.484
C4 -0.554 0.384 0.444
C5 0.187 0.317 -0.802
O6 1.033 -0.504 -0.992
O7 -0.152 1.145 -1.733
H8 -0.476 1.473 0.785
H9 -1.727 0.469 0.184
H10 0.391 1.038 -2.577

Forces:
O1 -1.461 1.475 -0.354
C2 2.325 -2.265 0.379
N3 -0.590 0.506 -0.264
C4 -4.166 3.713 0.672
C5 1.336 -2.124 -0.554
O6 1.306 -1.205 0.205
O7 -0.672 2.309 -2.559
H8 0.334 -1.337 -0.008
H9 2.405 -0.856 0.488
H10 -0.816 -0.216 1.995

N[C@@H](CCCl)c1ccccc1

Energy above the relaxed shape: 5.304 eV

Positions:
N1 2.324 -0.231 -0.461
C2 1.217 -0.520 0.125
C3 1.191 0.232 1.580
C4 -0.048 0.050 2.416
Cl5 -0.021 -1.620 3.032
C6 0.076 -0.244 -0.638
C7 0.064 0.947 -1.261
C8 -1.172 1.437 -2.093
C9 -2.202 0.713 -1.898
C10 -2.370 -0.542 -1.304
C11 -1.123 -0.863 -0.560
H12 3.170 -0.669 0.144
H13 2.358 -0.850 -1.444
H14 1.098 -1.674 0.525
H15 2.151 -0.045 2.030
H16 1.444 1.441 1.425
H17 -0.844 0.428 1.973
H18 0.202 0.635 3.326
H19 0.780 1.626 -1.245
H20 -1.138 2.380 -2.529
H21 -3.280 0.844 -2.452
H22 -3.270 -1.185 -1.321
H23 -1.329 -1.919 -0.007

Forces:
N1 9.537 -2.126 -5.079
C2 -4.492 -4.692 8.616
C3 1.466 2.669 -2.626
C4 5.993 -0.482 3.275
Cl5 -0.882 -0.269 -0.161
C6 -1.942 2.045 -0.639
C7 -5.991 1.131 -4.264
C8 7.420 -0.006 3.661
C9 -10.233 -3.642 -2.947
C10 5.011 0.376 2.614
C11 -6.075 -5.965 -0.092
H12 -2.277 1.491 -1.991
H13 0.240 2.174 3.086
H14 0.230 2.083 -0.951
H15 -0.541 -0.471 0.513
H16 -1.167 -2.810 -0.009
H17 -4.088 0.789 -1.937
H18 -0.734 -0.194 -0.466
H19 3.632 2.446 0.134
H20 0.030 1.253 -0.813
H21 2.638 0.969 0.847
H22 0.839 0.764 0.160
H23 1.385 2.470 -0.930